Bonds broken and formed, computed (isolated molecules, 298.15 K, bond dissociation enthalpies in kJ/mol, from a machine-learned potential, ±3 kJ/mol)

C=Cc1c[nH]c2cc(OC)ccc12 + OO -> COc1ccc2c(O)c[nH]c2c1 + C=CO; broken C-C in C=Cc1c[nH]c2cc(OC)ccc12 517, O-O in OO 210; formed C-O in COc1ccc2c(O)c[nH]c2c1 472, C-O in C=CO 459; ΔH 727 - 931 = -204 kJ/mol

C=Cc1cccc(S(=O)(=O)NCC2CC2)c1 + ClCl -> C=Cc1cccc(S(=O)(=O)NC(Cl)C2CC2)c1 + Cl; broken C-H in C=Cc1cccc(S(=O)(=O)NCC2CC2)c1 391, Cl-Cl in ClCl 242; formed C-Cl in C=Cc1cccc(S(=O)(=O)NC(Cl)C2CC2)c1 332, H-Cl in Cl 431; ΔH 633 - 763 = -130 kJ/mol